Reaction energies (computed, isolated molecules, 298.15 K, ±0.4 to 1 kcal/mol)

| reaction | ΔH (kcal/mol) | Gibbs energy of reaction (kcal/mol) |
| --- | --- | --- |
| O=C(NCCO)c1cccc(F)c1 + nitric acid (O[N+](=O)[O-]) → O=C(NCCO)c1cccc(F)c1[N+](=O)[O-] + water (O) | -20.6 | -19.2 |
| O=C(NCCO)c1cccc(F)c1 + methane (C) → Cc1cccc(F)c1 + O=CNCCO | 7.7 | 4.6 |
| O=C(NCCO)c1cccc(F)c1 + chlorine (ClCl) → O=C(NCCO)c1cccc(F)c1Cl + hydrogen chloride (Cl) | -24.4 | -23.6 |
| O=C(NCCO)c1cccc(F)c1 + chlorine (ClCl) → O=C(NCCO)c1ccc(Cl)c(F)c1 + hydrogen chloride (Cl) | -26.5 | -25.9 |
| O=C(NCCO)c1cccc(F)c1 → C=CNC(=O)c1cccc(F)c1 + water (O) | 7.0 | -4.5 |
| O=C(NCCO)c1cccc(F)c1 + chlorine (ClCl) → O=C(NC(Cl)CO)c1cccc(F)c1 + hydrogen chloride (Cl) | -32.3 | -31.6 |
| O=C(NCCO)c1cccc(F)c1 + nitric acid (O[N+](=O)[O-]) → O=C(NCCO)c1cc(F)ccc1[N+](=O)[O-] + water (O) | -25.7 | -24.2 |
| O=C(NCCO)c1cccc(F)c1 → O=CCNC(=O)c1cccc(F)c1 + hydrogen ([H][H]) | 17.8 | 8.6 |
| [SiH3]C1C=CC1 + water (O) → OC1CC([SiH3])C1 | -14.7 | -3.5 |
| [SiH3]C1C=CC1 + hydrogen bromide (Br) → [SiH3]C1CCC1Br | -21.3 | -10.3 |
| [SiH3]C1C=CC1 + chlorine (ClCl) → [SiH3]C1(Cl)C=CC1 + hydrogen chloride (Cl) | -30.4 | -29.9 |
| [SiH3]C1C=CC1 + hydrogen chloride (Cl) → [SiH3]C1CC(Cl)C1 | -19.6 | -9.0 |
| [SiH3]C1C=CC1 + hydrogen bromide (Br) → [SiH3]C1CC(Br)C1 | -21.3 | -10.7 |
| [SiH3]C1C=CC1 + hydrogen ([H][H]) → silylcyclobutane ([SiH3]C1CCC1) | -31.1 | -22.4 |
| [SiH3]C1C=CC1 + bromine (BrBr) → [SiH3]C1CC(Br)C1Br | -34.2 | -23.3 |
| [SiH3]C1C=CC1 + chlorine (ClCl) → [SiH3]C1C=CC1Cl + hydrogen chloride (Cl) | -30.5 | -29.9 |
| FC(F)(F)c1ccc(-c2ccccc2)nc1 + nitric acid (O[N+](=O)[O-]) → O=[N+]([O-])c1cc(-c2ccccc2)ncc1C(F)(F)F + water (O) | -20.9 | -19.2 |
| FC(F)(F)c1ccc(-c2ccccc2)nc1 + nitric acid (O[N+](=O)[O-]) → O=[N+]([O-])c1cc(C(F)(F)F)cnc1-c1ccccc1 + water (O) | -21.8 | -20.4 |
| FC(F)(F)c1ccc(-c2ccccc2)nc1 + chlorine (ClCl) → FC(F)(F)c1ccc(-c2ccccc2Cl)nc1 + hydrogen chloride (Cl) | -26.9 | -26.2 |
| FC(F)(F)c1ccc(-c2ccccc2)nc1 + methane (C) → Cc1ccc(-c2ccccc2)nc1 + fluoroform (FC(F)F) | 4.2 | 1.6 |
| FC(F)(F)c1ccc(-c2ccccc2)nc1 + chlorine (ClCl) → FC(F)(F)c1cnc(-c2ccccc2)cc1Cl + hydrogen chloride (Cl) | -26.5 | -25.7 |